**Reaction enthalpies from bond strengths, calculated (gas phase, 298.15 K, bond dissociation enthalpies in kJ/mol, ±2 kJ/mol)**

COCC=C=CN + C -> CC + NC=C=CCO; broken C-O in COCC=C=CN 348.9, C-H in C 438.0; formed C-C in CC 376.5, O-H in NC=C=CCO 443.0; ΔH 786.9 - 819.5 = -32.6 kJ/mol

C=CCC(C=C)CC(C=C)CN + F -> C=CCC(C=C)CF + C=CCCN; broken C-C in C=CCC(C=C)CC(C=C)CN 322.6, F-H in F 570.3; formed C-F in C=CCC(C=C)CF 473.2, C-H in C=CCCN 362.3; ΔH 892.9 - 835.5 = 57.4 kJ/mol

CC(C)(C)N1CCCCC1=O + F -> CC(C)(C)N1CCC(F)CC1=O + [H][H]; broken C-H in CC(C)(C)N1CCCCC1=O 409.3, F-H in F 570.3; formed C-F in CC(C)(C)N1CCC(F)CC1=O 475.3, H-H in [H][H] 435.4; ΔH 979.6 - 910.7 = 68.9 kJ/mol

NC(=O)C1CCN(C(F)(F)F)CC1 + Br -> NC(=O)C1CCN(Br)CC1 + FC(F)F; broken N-C in NC(=O)C1CCN(C(F)(F)F)CC1 408.0, Br-H in Br 364.7; formed N-Br in NC(=O)C1CCN(Br)CC1 205.2, C-H in FC(F)F 446.1; ΔH 772.7 - 651.3 = 121.4 kJ/mol